## Computed conformers of N#C[C@@H](CS)B(O)O (gas phase, atoms numbered as in the SMILES, hydrogens last, ±0.1 kcal/mol)

conformer: shape | ΔE (kcal/mol)
1: C2-C3-C4-S5 65°; C3-C4-S5-H12 -66°; C2-C3-B6-O7 5°; C3-B6-O7-H13 -4°; C3-B6-O8-H14 179° | 0.00
2: C2-C3-C4-S5 -64°; C3-C4-S5-H12 65°; C2-C3-B6-O7 6°; C3-B6-O7-H13 -2°; C3-B6-O8-H14 -180° | 0.79
3: C2-C3-C4-S5 -171°; C3-C4-S5-H12 62°; C2-C3-B6-O7 17°; C3-B6-O7-H13 178°; C3-B6-O8-H14 1° | 2.38